Computed reaction enthalpies from bond strengths (isolated molecules, 298.15 K, bond dissociation enthalpies in kJ/mol, ±1.8 kJ/mol):

CC(=O)C=O + OO (hydrogen peroxide) → O=CC(=O)CO + O (water): ΔH -252 kJ/mol
  broken: C-H in CC(=O)C=O 398, O-O in OO (hydrogen peroxide) 210
  formed: C-O in O=CC(=O)CO 364, H-O in O (water) 496